Reaction enthalpies from bond strengths, computed (gas phase, 298.15 K, bond dissociation enthalpies in kJ/mol, ±2 kJ/mol):

B(CC1CC1)C1CCC1 + C -> CC1CC1 + CBC1CCC1: ΔH 4.4 kJ/mol
  broken: C-C in B(CC1CC1)C1CCC1 378.1, C-H in C 438.0
  formed: C-C in CC1CC1 412.3, C-H in CBC1CCC1 399.4